Conformers (computed, gas phase, atoms numbered as in the SMILES, hydrogens last, machine-learned potential, ±0.4 kJ/mol)

C(#CN1CCCC1)[C@H]1CCc2c1cnc1cscc21

| conformer | shape | relative energy (kJ/mol) |
| --- | --- | --- |
| 1 | differs in other angles | 0.0 |
| 2 | differs in other angles | 0.5 |
| 3 | differs in other angles | 0.6 |
| 4 | differs in other angles | 3.6 |

C=C[C@H]1CCC[C@H](C(=O)Cc2nn[nH]n2)CC1

| conformer | shape | relative energy (kJ/mol) |
| --- | --- | --- |
| 1 | C1-C2-C3-C4 116°; C6-C7-C8-O9 -87°; C7-C8-C10-C11 -38°; C8-C10-C11-N12 84° | 0.0 |
| 2 | C1-C2-C3-C4 115°; C6-C7-C8-O9 -88°; C7-C8-C10-C11 -174°; C8-C10-C11-N12 -91° | 0.0 |
| 3 | C1-C2-C3-C4 117°; C6-C7-C8-O9 -105°; C7-C8-C10-C11 32°; C8-C10-C11-N12 -98° | 0.7 |
| 4 | C1-C2-C3-C4 113°; C6-C7-C8-O9 -79°; C7-C8-C10-C11 -38°; C8-C10-C11-N12 -76° | 3.1 |
| 5 | C1-C2-C3-C4 120°; C6-C7-C8-O9 -29°; C7-C8-C10-C11 167°; C8-C10-C11-N12 -86° | 3.2 |

C=C[C@H]1CCC[C@@H](C(=O)Cc2nn[nH]n2)CC1

| conformer | shape | relative energy (kJ/mol) |
| --- | --- | --- |
| 1 | C1-C2-C3-C4 117°; C6-C7-C8-O9 113°; C7-C8-C10-C11 -15°; C8-C10-C11-N12 -68° | 0.0 |
| 2 | C1-C2-C3-C4 -131°; C6-C7-C8-O9 17°; C7-C8-C10-C11 0°; C8-C10-C11-N12 -102° | 1.4 |
| 3 | C1-C2-C3-C4 122°; C6-C7-C8-O9 29°; C7-C8-C10-C11 -171°; C8-C10-C11-N12 -96° | 2.0 |
| 4 | C1-C2-C3-C4 -124°; C6-C7-C8-O9 72°; C7-C8-C10-C11 177°; C8-C10-C11-N12 -91° | 4.4 |
| 5 | C1-C2-C3-C4 -126°; C6-C7-C8-O9 -98°; C7-C8-C10-C11 -163°; C8-C10-C11-N12 82° | 5.5 |

C=C(C)C(=O)CCC(=O)Cl

| conformer | shape | relative energy (kJ/mol) |
| --- | --- | --- |
| 1 | C1-C2-C4-O5 -177°; C2-C4-C6-C7 174°; C4-C6-C7-C8 -69°; C6-C7-C8-O9 -9° | 0.0 |
| 2 | C1-C2-C4-O5 178°; C2-C4-C6-C7 -177°; C4-C6-C7-C8 -58°; C6-C7-C8-O9 144° | 4.8 |
| 3 | C1-C2-C4-O5 2°; C2-C4-C6-C7 -172°; C4-C6-C7-C8 69°; C6-C7-C8-O9 10° | 8.3 |
| 4 | C1-C2-C4-O5 -179°; C2-C4-C6-C7 -86°; C4-C6-C7-C8 180°; C6-C7-C8-O9 -2° | 9.9 |

C#CCc1ccc(CO)o1

| conformer | shape | relative energy (kJ/mol) |
| --- | --- | --- |
| 1 | C2-C3-C4-C5 1°; C6-C7-C8-O9 113°; C7-C8-O9-H18 57° | 0.0 |
| 2 | C2-C3-C4-C5 -117°; C6-C7-C8-O9 111°; C7-C8-O9-H18 55° | 2.5 |
| 3 | C2-C3-C4-C5 0°; C6-C7-C8-O9 -6°; C7-C8-O9-H18 174° | 7.4 |

NC[C@H](C[SiH3])C(F)F

| conformer | shape | relative energy (kJ/mol) |
| --- | --- | --- |
| 1 | H9-N1-C2-C3 87°; N1-C2-C3-C4 68°; C2-C3-C4-Si5 -50°; C2-C3-C6-F7 -50° | 0.0 |
| 2 | H9-N1-C2-C3 88°; N1-C2-C3-C4 63°; C2-C3-C4-Si5 67°; C2-C3-C6-F7 -52° | 1.8 |
| 3 | H9-N1-C2-C3 -78°; N1-C2-C3-C4 60°; C2-C3-C4-Si5 168°; C2-C3-C6-F7 -176° | 2.4 |
| 4 | H9-N1-C2-C3 76°; N1-C2-C3-C4 -170°; C2-C3-C4-Si5 -63°; C2-C3-C6-F7 -178° | 2.8 |
| 5 | H9-N1-C2-C3 -164°; N1-C2-C3-C4 -57°; C2-C3-C4-Si5 -54°; C2-C3-C6-F7 -177° | 5.5 |